**Enthalpies of isomers (computed, isolated molecules, 298.15 K)**

C8H6ClNS (±0.5 kcal/mol)

isomer                 enthalpy above the lowest of these (kcal/mol)
Sc1ccc2c(Cl)c[nH]c2c1  2.8
Sc1cccc2cc(Cl)[nH]c12  0.7
Sc1c[nH]c2cc(Cl)ccc12  0.0

C13H17F3N4O2S2 (±0.3 kcal/mol)

isomer                                                 enthalpy above the lowest of these (kcal/mol)
O=Cc1nnc(NCN2[C@@H](CO)C[C@H]3CCC[C@@]32SC(F)(F)F)s1   15.1
O=Cc1nnc(NCN2[C@@H](CO)C[C@@H]3CCC[C@]32SC(F)(F)F)s1   8.2
O=Cc1nnc(NCN2[C@@H](CO)C[C@@H]3CCC[C@@]32SC(F)(F)F)s1  4.3
O=Cc1nnc(NCN2[C@@H](CO)C[C@H]3CCC[C@]32SC(F)(F)F)s1    0.0

C7H9ClOS2 (±0.2 kcal/mol)

isomer                        enthalpy above the lowest of these (kcal/mol)
C[S@@](=O)[C@H](Cl)Cc1cccs1   0.7
C[S@@](=O)[C@@H](Cl)Cc1cccs1  0.0

C6H12N2O2S (±0.2 kcal/mol)

isomer                        enthalpy above the lowest of these (kcal/mol)
CS[C@@H](N)C(=O)NC[C@@H]1CO1  0.3
CS[C@@H](N)C(=O)NC[C@H]1CO1   0.0

C3H4N4O (±0.18 kcal/mol)

isomer                  enthalpy above the lowest of these (kcal/mol)
[N-]=[N+]=N/C=C\C(N)=O  1.1
[N-]=[N+]=N/C=C/C(N)=O  0.0

C7H10N2O2 (±0.5 kcal/mol)

isomer                 enthalpy above the lowest of these (kcal/mol)
COCc1cccnc1NO          63.9
CCOc1cc(NO)ccn1        55.2
CCOc1nnccc1CO          48.1
CO[C@@H](C)Oc1cncnc1   38.8
CC(C)c1[nH]nc(O)c1C=O  24.5
CC(=O)n1ccc(CCO)n1     22.8
Nc1cccc(OCCO)n1        16.8
CC(C)n1cnc(C(=O)O)c1   0.0

C9H11NS (±0.2 kcal/mol)

isomer                      enthalpy above the lowest of these (kcal/mol)
Cc1ccc([C@@H]2C[N@]2S)cc1   1.8
Cc1ccc([C@@H]2C[N@@]2S)cc1  0.0

C11H11NO4 (±0.7 kcal/mol)

isomer                                      enthalpy above the lowest of these (kcal/mol)
O=[N+]([O-])c1ccc(/C=C(\O)C[C@@H]2CO2)cc1   84.7
Cc1ccc(C(=O)/C=C/[C@@H](O)[N+](=O)[O-])cc1  62.8
COC(=O)/C=C(\C)c1ccc([N+](=O)[O-])cc1       55.0
C/C(=C/c1ccc([N+](=O)[O-])cc1)CC(=O)O       44.5
COC(=O)[C@@H](O)/C=C/C(=O)c1ccncc1          10.1
CC(=O)O[C@@H](O)/C=C/C(=O)c1ccncc1          0.0